Calculated positions (nm), relaxed molecules. Atoms in the order of the SMILES, hydrogens last

NCC(=O)OCC(N)=O

atom x y z
N1 -0.0424 0.3273 0.0812
C2 -0.0413 0.2084 -0.0007
C3 -0.0040 0.0807 0.0716
O4 0.0209 0.0711 0.1887
O5 -0.0022 -0.0239 -0.0137
C6 0.0317 -0.1499 0.0458
C7 0.0371 -0.2582 -0.0597
N8 0.0127 -0.2196 -0.1868
O9 0.0629 -0.3722 -0.0267
H10 -0.1058 0.3147 0.1590
H11 0.0488 0.3415 0.1223
H12 0.0281 0.2211 -0.0838
H13 -0.1396 0.1932 -0.0453
H14 -0.0424 -0.1774 0.1206
H15 0.1286 -0.1436 0.0947
H16 0.0155 -0.2892 -0.2590
H17 -0.0089 -0.1243 -0.2082

C[C@@H]1N[C@H]1C1CC1

atom x y z
C1 0.0136 0.0133 0.2679
C2 0.0211 -0.0323 0.1252
N3 0.1214 0.0273 0.0353
C4 -0.0218 0.0558 0.0147
C5 -0.0817 0.0031 -0.1112
C6 -0.0132 -0.1082 -0.1849
C7 -0.0133 0.0309 -0.2421
H8 -0.0809 -0.0165 0.3133
H9 0.0211 0.1220 0.2739
H10 0.0944 -0.0297 0.3271
H11 0.0099 -0.1388 0.1091
H12 0.1648 0.1062 0.0821
H13 -0.0555 0.1548 0.0438
H14 -0.1898 0.0023 -0.1125
H15 0.0803 -0.1432 -0.1438
H16 -0.0753 -0.1827 -0.2321
H17 -0.0746 0.0509 -0.3286
H18 0.0799 0.0849 -0.2372

O=C1NC(=O)[C@@H](C(F)F)[C@@H]1c1ccc(F)cc1

atom x y z
O1 0.2534 -0.0869 0.1292
C2 0.1341 -0.0828 0.1417
N3 0.0592 -0.1738 0.2151
C4 -0.0764 -0.1495 0.2166
O5 -0.1593 -0.2138 0.2754
C6 -0.1009 -0.0260 0.1311
C7 -0.1737 0.0773 0.2136
F8 -0.1984 0.1873 0.1380
F9 -0.0948 0.1171 0.3169
C10 0.0379 0.0195 0.0821
C11 0.0489 0.0305 -0.0680
C12 0.0113 0.1493 -0.1306
C13 0.0144 0.1611 -0.2689
C14 0.0557 0.0523 -0.3435
F15 0.0594 0.0629 -0.4772
C16 0.0940 -0.0669 -0.2850
C17 0.0903 -0.0770 -0.1464
H18 0.1014 -0.2497 0.2663
H19 -0.1658 -0.0543 0.0482
H20 -0.2676 0.0407 0.2546
H21 0.0638 0.1154 0.1270
H22 -0.0212 0.2333 -0.0707
H23 -0.0141 0.2526 -0.3187
H24 0.1265 -0.1492 -0.3469
H25 0.1220 -0.1694 -0.1000

O=P(O)(O)Cc1ccc(C(F)(F)F)cc1

atom x y z
O1 -0.2934 -0.0415 0.1537
P2 -0.1940 0.0446 0.2172
O3 -0.0841 -0.0354 0.2999
O4 -0.2487 0.1500 0.3220
C5 -0.1005 0.1522 0.1082
C6 -0.0177 0.0734 0.0104
C7 0.1211 0.0718 0.0208
C8 0.1981 -0.0017 -0.0686
C9 0.1357 -0.0746 -0.1690
C10 0.2173 -0.1500 -0.2696
F11 0.1598 -0.2661 -0.3035
F12 0.3399 -0.1780 -0.2242
F13 0.2326 -0.0801 -0.3830
C14 -0.0031 -0.0746 -0.1800
C15 -0.0793 -0.0010 -0.0905
H16 -0.0843 -0.1284 0.2753
H17 -0.3251 0.1167 0.3702
H18 -0.0378 0.2166 0.1698
H19 -0.1733 0.2151 0.0568
H20 0.1696 0.1282 0.0992
H21 0.3057 -0.0024 -0.0601
H22 -0.0512 -0.1322 -0.2577
H23 -0.1871 -0.0025 -0.0972

O=C1NC(=O)[C@@H](C2CC2)[C@H]1[SiH3]

atom x y z
O1 0.2525 -0.1513 -0.2032
C2 0.1784 -0.0720 -0.1508
N3 0.1444 0.0512 -0.2040
C4 0.0627 0.1285 -0.1233
O5 0.0176 0.2360 -0.1531
C6 0.0444 0.0528 0.0080
C7 -0.0970 0.0603 0.0585
C8 -0.1222 0.0448 0.2058
C9 -0.1385 0.1790 0.1401
C10 0.1027 -0.0873 -0.0208
Si11 -0.0220 -0.2285 -0.0412
H12 0.1767 0.0819 -0.2945
H13 0.1086 0.1041 0.0803
H14 -0.1721 0.0200 -0.0083
H15 -0.0361 0.0299 0.2695
H16 -0.2110 -0.0083 0.2366
H17 -0.0636 0.2545 0.1588
H18 -0.2385 0.2170 0.1261
H19 0.1734 -0.1199 0.0557
H20 -0.1154 -0.1947 -0.1503
H21 -0.0969 -0.2470 0.0844
H22 0.0520 -0.3511 -0.0745

C[S@@](=O)Cc1cccc(-c2cccs2)c1

atom x y z
C1 -0.0498 -0.0095 0.3519
S2 -0.2050 0.0315 0.2718
O3 -0.1796 0.1539 0.1919
C4 -0.2102 -0.1092 0.1547
C5 -0.0883 -0.1208 0.0696
C6 0.0025 -0.2251 0.0882
C7 0.1175 -0.2320 0.0105
C8 0.1441 -0.1340 -0.0842
C9 0.0548 -0.0281 -0.1033
C10 0.0817 0.0787 -0.1998
C11 0.0394 0.2091 -0.1942
C12 0.0845 0.2868 -0.3041
C13 0.1603 0.2144 -0.3916
S14 0.1769 0.0518 -0.3411
C15 -0.0621 -0.0237 -0.0269
H16 -0.0324 0.0686 0.4255
H17 0.0298 -0.0102 0.2776
H18 -0.0586 -0.1061 0.4012
H19 -0.2280 -0.1985 0.2148
H20 -0.2995 -0.0884 0.0959
H21 -0.0174 -0.3010 0.1627
H22 0.1873 -0.3133 0.0247
H23 0.2353 -0.1384 -0.1423
H24 -0.0196 0.2478 -0.1124
H25 0.0624 0.3915 -0.3171
H26 0.2068 0.2476 -0.4828
H27 -0.1329 0.0565 -0.0417